# Enthalpies of isomers of C6H9NO2 (calculated, isolated molecules, 298.15 K, ±1.7 kJ/mol)

isomer,ΔH relative to the lowest isomer listed (kJ/mol)
COC(=O)C=C=CCN,49.1
NC(=O)C=C=CCCO,0.0
COC=C=CNC(C)=O,62.1
CN(C)C=C=CC(=O)O,42.8